**Reaction enthalpies from bond strengths (calculated, gas phase, 298.15 K, bond dissociation enthalpies in kJ/mol, ±3 kJ/mol)**

NC(=O)CC(O)C(O)Cc1ccccc1 + ClCl → NC(=O)CCl + OC(Cl)C(O)Cc1ccccc1
Broken: C-C in NC(=O)CC(O)C(O)Cc1ccccc1 363.4, Cl-Cl in ClCl 242.0
Formed: C-Cl in NC(=O)CCl 335.7, C-Cl in OC(Cl)C(O)Cc1ccccc1 356.1
ΔH = 605.4 - 691.8 = -86.4 kJ/mol

Nc1ccc(CC(O)C(O)[N+](=O)[O-])cc1 + N → NCc1ccc(N)cc1 + O=[N+]([O-])C(O)CO
Broken: C-C in Nc1ccc(CC(O)C(O)[N+](=O)[O-])cc1 313.2, N-H in N 448.6
Formed: C-N in NCc1ccc(N)cc1 301.9, C-H in O=[N+]([O-])C(O)CO 395.8
ΔH = 761.8 - 697.7 = 64.1 kJ/mol